A distorted molecule, calculated positions (Å) and forces (kcal/mol/Å, ±0.2). Atoms in the order of the SMILES, hydrogens last

**C=C[C@H](CC#N)OC/C=C\N**

Energy above the relaxed shape: 10.7 kcal/mol

C1: at (-0.754, 2.581, 0.519); force (-37.5, 39.0, 1.8)
C2: at (-0.860, 1.734, -0.491); force (62.0, -10.6, 33.7)
C3: at (0.074, 0.550, -0.572); force (-33.3, -17.8, -12.8)
C4: at (0.964, 0.506, -1.799); force (7.2, 52.6, -15.9)
C5: at (1.912, 1.663, -1.787); force (28.7, 33.6, 7.5)
N6: at (2.642, 2.589, -1.725); force (-36.6, -47.0, -4.5)
O7: at (-0.715, -0.625, -0.752); force (-15.1, -20.7, 15.8)
C8: at (-1.516, -1.004, 0.417); force (55.5, 24.8, 11.4)
C9: at (-0.670, -1.301, 1.670); force (-17.8, -0.5, -43.3)
C10: at (0.458, -2.002, 1.612); force (10.4, -3.0, -25.7)
N11: at (1.140, -2.427, 0.450); force (-41.2, 31.9, -6.8)
H12: at (-0.122, 2.438, 1.360); force (14.2, -7.1, 9.7)
H13: at (-1.389, 3.501, 0.576); force (13.7, -21.9, -3.7)
H14: at (-1.458, 1.927, -1.303); force (-33.3, 6.3, -39.8)
H15: at (0.644, 0.433, 0.326); force (12.0, 4.6, 14.2)
H16: at (1.548, -0.390, -1.876); force (0.4, -12.6, 2.2)
H17: at (0.353, 0.665, -2.707); force (4.1, -10.4, 9.0)
H18: at (-2.084, -1.823, 0.105); force (-15.3, -33.6, -13.1)
H19: at (-2.192, -0.217, 0.628); force (-16.4, 21.2, 6.4)
H20: at (-1.019, -0.955, 2.611); force (-5.3, 4.8, 13.0)
H21: at (0.972, -2.181, 2.522); force (13.5, -6.7, 14.2)
H22: at (1.670, -3.240, 0.576); force (16.4, -26.1, 1.9)
H23: at (0.582, -2.404, -0.423); force (13.8, -0.8, 24.9)